Enthalpies of homolysis (calculated, gas phase, 298.15 K, ±0.5 kcal/mol):

CCC1CC([N+](=O)[O-])CO1

| bond | radicals formed | enthalpy of homolysis (kcal/mol) |
| --- | --- | --- |
| C-C | [CH3] + [CH2]C1CC([N+](=O)[O-])CO1 | 91.0 |
| C-C | [CH2]C + O=[N+]([O-])C1C[CH]OC1 | 87.0 |
| C-H | [CH2]CC1CC([N+](=O)[O-])CO1 + [H] | 102.1 |
| C-H | C[CH]C1CC([N+](=O)[O-])CO1 + [H] | 100.1 |
| C-H | CC[C]1CC([N+](=O)[O-])CO1 + [H] | 94.4 |
| C-H | CCC1[CH]C([N+](=O)[O-])CO1 + [H] | 99.4 |
| C-H | CCC1C[C]([N+](=O)[O-])CO1 + [H] | 94.7 |
| C-H | CCC1CC([N+](=O)[O-])[CH]O1 + [H] | 91.9 |
| C-N | CCC1C[CH]CO1 + O=[N+][O-] | 60.4 |

CCC1CC(c2ccccc2)CO1

| bond | radicals formed | enthalpy of homolysis (kcal/mol) |
| --- | --- | --- |
| C-C | [CH3] + [CH2]C1CC(c2ccccc2)CO1 | 90.7 |
| C-C | [CH2]C + [CH]1CC(c2ccccc2)CO1 | 85.4 |
| C-C | CCC1C[CH]CO1 + [c]1ccccc1 | 100.5 |
| C-H | [CH2]CC1CC(c2ccccc2)CO1 + [H] | 101.6 |
| C-H | C[CH]C1CC(c2ccccc2)CO1 + [H] | 99.6 |
| C-H | CC[C]1CC(c2ccccc2)CO1 + [H] | 93.2 |
| C-H | CCC1[CH]C(c2ccccc2)CO1 + [H] | 98.3 |
| C-H | CCC1C[C](c2ccccc2)CO1 + [H] | 84.7 |
| C-H | CCC1CC(c2[c]cccc2)CO1 + [H] | 112.3 |
| C-H | CCC1CC(c2c[c]ccc2)CO1 + [H] | 112.4 |
| C-H | CCC1CC(c2cc[c]cc2)CO1 + [H] | 112.9 |
| C-H | CCC1CC(c2ccccc2)[CH]O1 + [H] | 93.2 |

CCC1COC(Br)C1

| bond | radicals formed | enthalpy of homolysis (kcal/mol) |
| --- | --- | --- |
| C-C | [CH3] + [CH2]C1COC(Br)C1 | 89.7 |
| C-C | [CH2]C + BrC1C[CH]CO1 | 87.4 |
| C-Br | CCC1C[CH]OC1 + [Br] | 69.6 |
| C-H | [CH2]CC1COC(Br)C1 + [H] | 101.8 |
| C-H | C[CH]C1COC(Br)C1 + [H] | 99.2 |
| C-H | CC[C]1COC(Br)C1 + [H] | 97.0 |
| C-H | CCC1[CH]OC(Br)C1 + [H] | 95.8 |
| C-H | CCC1CO[C](Br)C1 + [H] | 96.9 |
| C-H | CCC1[CH]C(Br)OC1 + [H] | 95.5 |

CCC1COC(C#N)C1

| bond | radicals formed | enthalpy of homolysis (kcal/mol) |
| --- | --- | --- |
| C-C | [CH3] + [CH2]C1COC(C#N)C1 | 89.6 |
| C-C | [CH2]C + N#CC1C[CH]CO1 | 87.3 |
| C-C | CCC1C[CH]OC1 + [C]#N | 112.7 |
| C-H | [CH2]CC1COC(C#N)C1 + [H] | 101.5 |
| C-H | C[CH]C1COC(C#N)C1 + [H] | 98.8 |
| C-H | CC[C]1COC(C#N)C1 + [H] | 96.9 |
| C-H | CCC1[CH]OC(C#N)C1 + [H] | 95.0 |
| C-H | CCC1CO[C](C#N)C1 + [H] | 84.6 |
| C-H | CCC1[CH]C(C#N)OC1 + [H] | 99.6 |